Electron affinities of radicals, computed (isolated molecules, 298.15 K, ±2 kJ/mol)

radical: anion | electron affinity (kJ/mol)
CC1[CH]C(=O)N(C2CC2)C1: CC1[CH-]C(=O)N(C2CC2)C1 | 151
CCNC(=O)[CH]c1ccccc1: CCNC(=O)[CH-]c1ccccc1 | 170
CC[N]C(=O)Cc1ccccc1: CC[N-]C(=O)Cc1ccccc1 | 273
[C]#Cc1ccc2cccc(CC)c2c1: [C-]#Cc1ccc2cccc(CC)c2c1 | 313